Heats of reaction, calculated (isolated molecules, 298.15 K, ±0.6 kcal/mol)

reaction	type	heat of reaction (kcal/mol)	ΔG (kcal/mol)
C=C(C)C(Cl)C(=O)Br + Cl -> C=C(C)CC(=O)Br + ClCl	reverse of the chlorination of a saturated carbon	25.0	24.3